# Calculated enthalpies of homolysis (gas phase, 298.15 K, some bonds left out, machine-learned potential, ±0.5 kcal/mol)

## CCc1cc(SC)nc(Cc2ccccc2)n1

bond: radicals formed, enthalpy of homolysis (kcal/mol)
C-C: [CH3] + [CH2]c1cc(SC)nc(Cc2ccccc2)n1, 80.4
C-C: [CH2]C + CSc1c[c]nc(Cc2ccccc2)n1, 100.0
C-S: CCc1c[c]nc(Cc2ccccc2)n1 + C[S], 85.2
C-S: CCc1cc([S])nc(Cc2ccccc2)n1 + [CH3], 77.1
C-C: CCc1cc(SC)n[c]n1 + [CH2]c1ccccc1, 89.7
C-C: [CH2]c1nc(CC)cc(SC)n1 + [c]1ccccc1, 93.9
C-H: [CH2]Cc1cc(SC)nc(Cc2ccccc2)n1 + [H], 101.9
C-H: C[CH]c1cc(SC)nc(Cc2ccccc2)n1 + [H], 88.5
C-H: CCc1[c]c(SC)nc(Cc2ccccc2)n1 + [H], 114.6
C-H: [CH2]Sc1cc(CC)nc(Cc2ccccc2)n1 + [H], 95.1
C-H: CCc1cc(SC)nc([CH]c2ccccc2)n1 + [H], 82.7
C-H: CCc1cc(SC)nc(Cc2[c]cccc2)n1 + [H], 113.1
C-H: CCc1cc(SC)nc(Cc2c[c]ccc2)n1 + [H], 112.5
C-H: CCc1cc(SC)nc(Cc2cc[c]cc2)n1 + [H], 112.8

## [N-]=[N+]=Cc1ccccc1

C-C: [CH]=[N+]=[N-] + [c]1ccccc1, 103.9
C-H: [N-]=[N+]=[C]c1ccccc1 + [H], 94.0
C-H: [N-]=[N+]=Cc1[c]cccc1 + [H], 113.0
C-H: [N-]=[N+]=Cc1c[c]ccc1 + [H], 112.6
C-H: [N-]=[N+]=Cc1cc[c]cc1 + [H], 113.4

## CNC(=O)NOc1ccccc1

C-N: [CH3] + [NH]C(=O)NOc1ccccc1, 95.7
C-N: C[NH] + O=[C]NOc1ccccc1, 98.1
C-N: CN[C]=O + [NH]Oc1ccccc1, 77.1
N-O: CNC([NH])=O + [O]c1ccccc1, 38.7
C-O: CNC(=O)N[O] + [c]1ccccc1, 70.3
C-H: [CH2]NC(=O)NOc1ccccc1 + [H], 94.3
N-H: C[N]C(=O)NOc1ccccc1 + [H], 107.2
N-H: CNC(=O)[N]Oc1ccccc1 + [H], 88.2
C-H: CNC(=O)NOc1[c]cccc1 + [H], 114.3
C-H: CNC(=O)NOc1cc[c]cc1 + [H], 113.7